Bonds broken and formed (computed, isolated molecules, 298.15 K, bond dissociation enthalpies in kcal/mol, ±0.5 kcal/mol)

C=Cc1cccnc1N + hydrogen bromide, Br → C=Cc1cccnc1Br + ammonia, N
Broken: C-N in C=Cc1cccnc1N 103.8, Br-H in hydrogen bromide, Br 87.2
Formed: C-Br in C=Cc1cccnc1Br 75.9, N-H in ammonia, N 107.2
ΔH = 191.0 - 183.1 = 7.9 kcal/mol